**Calculated conformers (isolated molecules, atoms numbered as in the SMILES, hydrogens last, ±0.1 kcal/mol)**

**CSCC(=O)/C=C(/O)B(O)O**

conformer: shape | ΔE (kcal/mol)
1: C1-S2-C3-C4 64°; S2-C3-C4-O5 -103°; C3-C4-C6-C7 179°; C6-C7-O8-H18 180°; C6-C7-B9-O10 1°; hydrogen bond O8-H···O11 2.02 Å; hydrogen bond O10-H···O5 1.64 Å | 0.00
2: C1-S2-C3-C4 78°; S2-C3-C4-O5 90°; C3-C4-C6-C7 176°; C6-C7-O8-H18 180°; C6-C7-B9-O10 -179°; hydrogen bond O8-H···O10 2.01 Å; hydrogen bond O11-H···O5 1.63 Å | 2.03

**CSCC(=O)/C=C(\O)B(O)O**

1: C1-S2-C3-C4 -66°; S2-C3-C4-O5 100°; C3-C4-C6-C7 -180°; C6-C7-O8-H18 0°; C6-C7-B9-O10 0°; hydrogen bond O8-H···O5 1.69 Å | 0.00
2: C1-S2-C3-C4 -77°; S2-C3-C4-O5 -90°; C3-C4-C6-C7 -177°; C6-C7-O8-H18 -1°; C6-C7-B9-O10 -180°; hydrogen bond O8-H···O5 1.67 Å | 1.84
3: C1-S2-C3-C4 -61°; S2-C3-C4-O5 112°; C3-C4-C6-C7 180°; C6-C7-O8-H18 0°; C6-C7-B9-O10 6°; hydrogen bond O8-H···O5 1.69 Å | 2.83

**CC(=O)c1c[nH]c2c1CCS2**

conformer: shape; ΔE (kcal/mol)
1: C1-C2-C4-C5 0°; 0.00
2: C1-C2-C4-C5 178°; 0.85

**Oc1ccc2c(C(F)(F)F)cc([C@@H](O)c3ncn[nH]3)cc2c1**

conformer: shape | ΔE (kcal/mol)
1: H23-O1-C2-C3 -180°; C5-C6-C7-F8 180°; C11-C12-C13-O14 159°; C12-C13-O14-H28 152°; C12-C13-C15-N16 -155°; hydrogen bond O14-H···N16 2.22 Å | 0.00
2: H23-O1-C2-C3 180°; C5-C6-C7-F8 -59°; C11-C12-C13-O14 -42°; C12-C13-O14-H28 147°; C12-C13-C15-N16 -150°; hydrogen bond O14-H···N16 2.19 Å | 0.09
3: H23-O1-C2-C3 -1°; C5-C6-C7-F8 60°; C11-C12-C13-O14 -42°; C12-C13-O14-H28 149°; C12-C13-C15-N16 -152°; hydrogen bond O14-H···N16 2.21 Å | 0.35
4: H23-O1-C2-C3 0°; C5-C6-C7-F8 60°; C11-C12-C13-O14 159°; C12-C13-O14-H28 152°; C12-C13-C15-N16 -156°; hydrogen bond O14-H···N16 2.22 Å | 0.56